## Calculated isomers (gas phase, 298.15 K)

### C6H8OS (±0.008 eV)

isomer,ΔH relative to the lowest isomer listed (eV)
C=C[C@H](C=O)/C=C/S,0.039
C=C[C@H](C=O)/C=C\S,0.000

### C7H14FN (±0.008 eV)

isomer,ΔH relative to the lowest isomer listed (eV)
NC[C@H]1CCC[C@@H](F)C1,0.003
NC[C@H]1CCC[C@H](F)C1,0.000

### C3H2BrF3O2 (±0.018 eV)

isomer,ΔH relative to the lowest isomer listed (eV)
O=C(Br)COC(F)(F)F,0.270
O=C(CBr)OC(F)(F)F,0.000
FC(F)(F)O[C@H]1O[C@@H]1Br,1.468

### C6H12BNO2 (±0.009 eV)

isomer,ΔH relative to the lowest isomer listed (eV)
CN(C)/C=C\C=C/B(O)O,0.311
CN(C)/C=C\C=C\B(O)O,0.195
CN(C)/C=C/C=C\B(O)O,0.043
CN(C)/C=C/C=C/B(O)O,0.000

### C12H22O (±0.01 eV)

isomer,ΔH relative to the lowest isomer listed (eV)
CCO[C@@]12CCCC[C@@H]1CCCC2,0.100
CCO[C@@]12CCCC[C@H]1CCCC2,0.000

### C15H17N5O3S (±0.015 eV)

isomer,ΔH relative to the lowest isomer listed (eV)
C=C[C@H](C)Oc1cc(C#N)c(CO)c(Sc2[nH]nnc2[C@@H](N)O)c1,0.007
C=C[C@H](C)Oc1cc(C#N)c(CO)c(Sc2[nH]nnc2[C@H](N)O)c1,0.000